**Calculated proton affinities of C#Cc1cc(C#N)on1 (isolated molecules, 298.15 K, machine-learned potential, ±2 kJ/mol)**

ion formed: atom | proton affinity (kJ/mol)
C#Cc1cc(C#N)o[nH+]1: N | 798.7
C#Cc1cc(C#[NH+])on1: N | 744.2